Computed geometry (gas phase, Å, at the energy minimum)

46
C17H22FN3O2S
C -5.488 -2.343 1.725
C -4.662 -0.761 0.055
H 6.509 3.022 -1.089
O 4.122 2.782 -2.144
H -1.678 -0.837 -1.062
C 2.887 1.377 -0.617
C 3.490 0.127 0.032
C -1.322 -0.255 -0.206
C 2.013 0.998 -1.806
C -3.581 -0.480 0.876
N 1.538 -1.113 -0.700
H -2.153 1.056 1.279
C 0.917 0.016 -1.403
S -7.043 -2.240 -0.307
C -5.608 -1.693 0.486
N -6.502 -3.239 2.025
H -0.654 1.454 -1.318
O 4.786 2.630 -0.006
H -2.923 1.181 -0.294
H 2.294 1.890 0.143
H 5.503 4.437 -0.737
H 1.569 1.892 -2.242
C -4.396 -2.055 2.550
C -3.462 -1.135 2.118
C 2.366 -0.833 0.401
H 4.001 0.416 0.948
H 2.766 -1.766 0.797
H 0.886 -1.857 -0.508
H -2.613 -0.900 2.748
H 0.491 -0.407 -2.316
H 6.420 3.653 0.581
C 5.875 3.495 -0.343
F 1.657 -0.247 1.490
C -0.226 0.703 -0.646
H 3.996 -1.022 -1.575
N 4.468 -0.477 -0.864
H 2.642 0.554 -2.578
C -7.357 -3.271 1.058
H 0.159 1.232 0.226
C -2.508 0.473 0.426
H -4.767 -0.262 -0.900
H 5.073 -1.107 -0.356
H -4.306 -2.550 3.506
H -0.925 -0.966 0.522
H -8.236 -3.898 1.063
C 3.983 2.326 -1.039

Structure: COC(=O)[C@H]1C[C@H](CCCc2ccc3ncsc3c2)N[C@H](F)[C@H]1N

46
C17H22FN3O2S
H -1.094 2.677 -1.196
C -1.496 -3.148 -2.488
S 4.126 2.866 4.216
H -1.968 0.966 -2.709
H -2.488 -4.817 0.067
C 2.052 1.477 4.784
H -1.186 -5.319 -1.050
H 0.659 1.256 -0.003
H 2.117 3.413 1.958
H 1.954 -2.307 -2.896
C 0.469 2.191 2.589
C -0.363 1.385 0.357
H 0.184 -2.103 -4.266
H -1.001 0.893 3.470
C -1.280 -1.677 -2.761
C 2.525 2.364 3.804
C 0.124 -1.511 -3.355
O -1.318 -4.011 -3.309
H -0.645 0.450 0.844
C 0.767 0.939 4.662
H 0.371 1.741 -2.791
C -0.393 2.506 1.397
C -1.202 0.688 -1.974
H 0.400 0.261 5.417
N 1.124 -1.997 -2.412
H -0.057 3.438 0.937
H -2.002 -1.404 -3.536
C -1.452 -0.756 -1.560
H 4.870 1.821 6.315
H -2.331 1.684 -0.459
C -0.002 1.299 3.573
C -2.125 -4.781 -0.954
H -2.853 -5.210 -1.638
H 1.341 0.119 -4.104
N 0.133 0.781 -2.581
C -1.296 1.671 -0.812
O -1.928 -3.393 -1.243
C 0.339 -0.046 -3.709
C 1.742 2.726 2.705
N 2.934 1.212 5.819
H -1.423 2.667 1.725
H 1.395 -1.256 -1.779
F -0.546 0.273 -4.766
H -2.457 -0.847 -1.148
C 4.031 1.868 5.637
H -0.753 -1.051 -0.778

Structure: COC(=O)[C@H]1C[C@@H](CCCc2ccc3ncsc3c2)N[C@H](F)[C@H]1N